Calculated enthalpies of isomers (isolated molecules, 298.15 K)

C6H15N2OP (±0.2 kcal/mol)

isomer: relative enthalpy (kcal/mol)
CP(C)N(N)[C@@H]1C[C@@H]1CO: 0.0
CP(C)N(N)[C@@H]1C[C@H]1CO: 1.4

C16H25N3O2S (±0.3 kcal/mol)

C[C@@H](c1cnccn1)[C@@]12CCNC[C@@H]1CCC[C@H]2S(C)(=O)=O: 0.0
C[C@@H](c1cnccn1)[C@@]12CCNC[C@H]1CCC[C@H]2S(C)(=O)=O: 1.8
C[C@@H](c1cnccn1)[C@@]12CCNC[C@H]1CCC[C@@H]2S(C)(=O)=O: 2.1
C[C@@H](c1cnccn1)[C@]12CCNC[C@@H]1CCC[C@H]2S(C)(=O)=O: 2.4

C18H28NO2PS2 (±0.3 kcal/mol)

CP(C)c1cccc(NS(=O)(=O)[C@@H]2CC[C@H]3CCCC[C@H]3SC2)c1: 0.0
CP(C)c1cccc(NS(=O)(=O)[C@@H]2CC[C@H]3CCCC[C@@H]3SC2)c1: 0.6
CP(C)c1cccc(NS(=O)(=O)[C@@H]2CC[C@@H]3CCCC[C@H]3SC2)c1: 2.3
CP(C)c1cccc(NS(=O)(=O)[C@@H]2CC[C@@H]3CCCC[C@@H]3SC2)c1: 3.7

C7H10N4O (±0.2 kcal/mol)

C(=N\c1ncon1)/[C@@H]1CCCN1: 0.0
C(=N/c1ncon1)/[C@@H]1CCCN1: 3.0

C5H13NOSi (±0.18 kcal/mol)

C[Si](C)(C)[C@@H]1N[C@@H]1O: 0.0
C[Si](C)(C)[C@@H]1N[C@H]1O: 0.0

C13H21N5O2 (±0.9 kcal/mol)

O=C(O)[C@@H](N[C@H]1C[C@@H]2CCCCN[C@@H]2C1)c1ncn[nH]1: 0.0
C=C[C@@H]1C[C@H](C(C)(C)C)OC[C@H]1C(=O)Nc1nn[nH]n1: 36.3
Cn1nnnc1C/N=C/[C@@]12CCCO[C@H]1CCOCC2: 59.9